Calculated conformers (gas phase, atoms numbered as in the SMILES, hydrogens last, ±0.004 eV):

CCO[C@H]1CC[C@H]2CCCCC[C@H]2C1

| conformer | shape | energy above the lowest (eV) |
| --- | --- | --- |
| 1 | C1-C2-O3-C4 174°; C2-O3-C4-C5 73°; O3 on C4 equatorial; C8 on C7 axial; C12 on C13 equatorial | 0.000 |
| 2 | C1-C2-O3-C4 -176°; C2-O3-C4-C5 163°; O3 on C4 equatorial; C8 on C7 axial; C12 on C13 equatorial | 0.001 |
| 3 | C1-C2-O3-C4 -84°; C2-O3-C4-C5 155°; O3 on C4 equatorial; C8 on C7 axial; C12 on C13 equatorial | 0.050 |
| 4 | C1-C2-O3-C4 85°; C2-O3-C4-C5 85°; O3 on C4 equatorial; C8 on C7 axial; C12 on C13 equatorial | 0.050 |
| 5 | C1-C2-O3-C4 -72°; C2-O3-C4-C5 -35°; O3 on C4 equatorial; C8 on C7 axial; C12 on C13 equatorial | 0.129 |

CCO[C@H]1CC[C@H]2CCCCC[C@@H]2C1

| conformer | shape | energy above the lowest (eV) |
| --- | --- | --- |
| 1 | C1-C2-O3-C4 -179°; C2-O3-C4-C5 162°; O3 on C4 axial; C8 on C7 equatorial; C12 on C13 equatorial | 0.000 |
| 2 | C1-C2-O3-C4 180°; C2-O3-C4-C5 78°; O3 on C4 axial; C8 on C7 equatorial; C12 on C13 equatorial | 0.000 |
| 3 | C1-C2-O3-C4 84°; C2-O3-C4-C5 85°; O3 on C4 axial; C8 on C7 equatorial; C12 on C13 equatorial | 0.051 |
| 4 | C1-C2-O3-C4 119°; C2-O3-C4-C5 167°; O3 on C4 axial; C8 on C7 equatorial; C12 on C13 equatorial | 0.060 |
| 5 | C1-C2-O3-C4 -177°; C2-O3-C4-C5 163°; O3 on C4 axial; C8 on C7 equatorial; C12 on C13 equatorial | 0.136 |

CCO[C@H]1CC[C@@H]2CCCCC[C@H]2C1

| conformer | shape | energy above the lowest (eV) |
| --- | --- | --- |
| 1 | C1-C2-O3-C4 180°; C2-O3-C4-C5 78°; O3 on C4 equatorial; C8 on C7 equatorial; C12 on C13 equatorial | 0.000 |
| 2 | C1-C2-O3-C4 -178°; C2-O3-C4-C5 161°; O3 on C4 equatorial; C8 on C7 equatorial; C12 on C13 equatorial | 0.002 |
| 3 | C1-C2-O3-C4 169°; C2-O3-C4-C5 70°; O3 on C4 equatorial; C8 on C7 equatorial; C12 on C13 equatorial | 0.007 |
| 4 | C1-C2-O3-C4 85°; C2-O3-C4-C5 85°; O3 on C4 equatorial; C8 on C7 equatorial; C12 on C13 equatorial | 0.049 |